Computed reaction thermochemistry (isolated molecules, 298.15 K, from a machine-learned potential, ±0.8 kcal/mol)

{"reaction": "C=Cc1ccc2cccc(SCCl)c2c1 + hydrogen chloride (Cl) → C=Cc1ccc2cccc(SC)c2c1 + chlorine (ClCl)", "type": "reverse of the chlorination of a saturated carbon", "delta_h_kcal_per_mol": 27.3}
{"reaction": "C=Cc1ccc2cccc(N)c2c1 + 2 water (O) → C=Cc1ccc2cccc([N+](=O)[O-])c2c1 + 3 hydrogen ([H][H])", "type": "reverse of the reduction of the nitro group with hydrogen", "delta_h_kcal_per_mol": 112.4}
{"reaction": "C=Cc1cccc2ccc(Cl)cc12 + hydrogen bromide (Br) → C=Cc1cccc2ccc(Br)cc12 + hydrogen chloride (Cl)", "type": "reverse of the exchange of bromine for chlorine", "delta_h_kcal_per_mol": -1.1}
{"reaction": "CCc1cccc2ccc(C#N)cc12 → C=Cc1cccc2ccc(C#N)cc12 + hydrogen ([H][H])", "type": "reverse of the hydrogenation of the C=C bond", "delta_h_kcal_per_mol": 29.4}
{"reaction": "CC(C)(C)c1ccc2cccc(CCO)c2c1 → C=Cc1cccc2ccc(C(C)(C)C)cc12 + water (O)", "type": "reverse of the addition of water to the C=C bond", "delta_h_kcal_per_mol": 8.6}
{"reaction": "CC(=O)c1ccc2cccc(CCCl)c2c1 → C=Cc1cccc2ccc(C(C)=O)cc12 + hydrogen chloride (Cl)", "type": "reverse of the addition of hydrogen chloride to the C=C bond", "delta_h_kcal_per_mol": 13.8}